Calculated positions (Å), a relaxed molecule. Atoms in the order of the SMILES, hydrogens last

Positions:
C1 -1.054 3.392 0.219
C2 -1.632 2.321 -0.325
C3 -0.896 1.248 -1.070
C4 -0.950 -0.065 -0.329
C5 -0.099 -0.142 0.930
C6 1.243 -0.634 0.621
C7 2.339 -1.043 0.325
C8 3.669 -1.541 -0.016
N9 -1.679 -1.001 -0.784
C10 -1.705 -2.268 -0.064
H11 0.012 3.558 0.126
H12 -1.629 4.133 0.756
H13 -2.703 2.180 -0.221
H14 -1.341 1.089 -2.051
H15 0.149 1.543 -1.196
H16 -0.033 0.856 1.367
H17 -0.571 -0.790 1.669
H18 4.434 -0.821 0.264
H19 3.750 -1.724 -1.085
H20 3.873 -2.474 0.506
H21 -0.703 -2.627 0.180
H22 -2.274 -2.174 0.863
H23 -2.199 -3.010 -0.684

SMILES: C=CC/C(CC#CC)=N/C